Computed tautomers (gas phase, 298.15 K, ±0.03 eV)

tautomer A                 tautomer B                 ΔH (A to B) (eV)  ΔG (A to B) (eV)
CC(=O)C(Br)N=C(O)c1ccccc1  CC(=O)C(Br)NC(=O)c1ccccc1  -0.577            -0.617
C=C(O)C(Br)NC(=O)c1ccccc1  CC(=O)C(Br)NC(=O)c1ccccc1  -0.583            -0.649
CC(O)=C(Br)NC(=O)c1ccccc1  CC(=O)C(Br)NC(=O)c1ccccc1  -0.471            -0.517
C=C(O)C(Br)N=C(O)c1ccccc1  CC(=O)C(Br)NC(=O)c1ccccc1  -0.992            -1.042